Proton affinities, calculated (isolated molecules, 298.15 K, machine-learned potential, ±0.5 kcal/mol)

CNc1cccnc1:

ion formed: atom, proton affinity (kcal/mol)
- CNc1ccc[nH+]c1: N, 231.2
- C[NH2+]c1cccnc1: N, 211.6

CNc1cccnn1:

- CNc1cccn[nH+]1: N, 230.9
- CNc1ccc[nH+]n1: N, 230.2
- C[NH2+]c1cccnn1: N, 208.8

CNc1cccs1:

- C[NH2+]c1cccs1: N, 213.4